# Computed vibrations (gas phase, harmonic)

## NC(=O)c1c(C(=O)O)c(C(F)(F)F)c(Br)c2n[nH]nc12, C9H4BrF3N4O3

Frequencies (harmonic, cm-1): 21, 46, 58, 73, 122, 145, 164, 170, 177, 187, 221, 243, 244, 263, 275, 320, 324, 351, 401, 428, 459, 469, 517, 550, 553, 602, 609, 632, 648, 661, 687, 716, 725, 743, 772, 801, 827, 849, 866, 986, 1026, 1051, 1133, 1167, 1189, 1195, 1208, 1239, 1259, 1310, 1333, 1368, 1386, 1399, 1442, 1497, 1519, 1588, 1640, 1643, 1762, 1823, 3570, 3643, 3718, 3764
Zero-point energy: 3.892 eV
Entropy at 298.15 K (vibrations below 60 cm^-1 counted as 60): 556.0 J/(mol K)
Rotational constants (GHz): 0.371, 0.270, 0.165

## c1cc(OC[C@H]2CNCSC2)ccn1, C10H14N2OS

Frequencies (harmonic, cm-1): 34, 42, 64, 117, 163, 192, 210, 240, 272, 338, 364, 396, 410, 439, 482, 542, 546, 623, 671, 688, 745, 771, 783, 826, 849, 852, 859, 875, 916, 961, 970, 1002, 1006, 1021, 1067, 1076, 1101, 1110, 1122, 1147, 1156, 1183, 1236, 1238, 1267, 1270, 1295, 1308, 1314, 1318, 1351, 1364, 1389, 1402, 1424, 1450, 1470, 1473, 1492, 1506, 1516, 1536, 1621, 1642, 3000, 3013, 3021, 3042, 3052, 3056, 3080, 3120, 3128, 3172, 3178, 3213, 3226, 3518
Zero-point energy: 6.381 eV
Entropy at 298.15 K (vibrations below 60 cm^-1 counted as 60): 468.5 J/(mol K)
Rotational constants (GHz): 1.947, 0.234, 0.215

## CS[C@H]1C[C@@H]2[C@H](C[C@H]1[C@@H](O)C(=O)O)C[C@@]2(O)Br, C11H17BrO4S

Frequencies (harmonic, cm-1): 34, 53, 61, 81, 93, 107, 133, 146, 160, 180, 202, 224, 240, 276, 284, 303, 327, 352, 363, 403, 411, 473, 487, 547, 554, 567, 598, 629, 662, 677, 712, 733, 790, 803, 810, 829, 881, 913, 934, 944, 983, 992, 997, 1011, 1018, 1038, 1087, 1096, 1111, 1124, 1131, 1157, 1187, 1215, 1221, 1234, 1251, 1254, 1274, 1284, 1292, 1303, 1313, 1325, 1337, 1362, 1363, 1374, 1380, 1389, 1397, 1402, 1445, 1477, 1478, 1488, 1489, 1509, 1834, 3027, 3040, 3050, 3051, 3056, 3062, 3078, 3082, 3093, 3098, 3113, 3146, 3147, 3166, 3615, 3666, 3812
Zero-point energy: 7.557 eV
Entropy at 298.15 K (vibrations below 60 cm^-1 counted as 60): 568.3 J/(mol K)
Rotational constants (GHz): 0.751, 0.151, 0.144